Isomers, calculated (gas phase, 298.15 K)

**C13H16N2O2 (±0.012 eV)**

isomer: relative enthalpy (eV)
- CN(/C=C/C1CC1)Cc1ccc([N+](=O)[O-])cc1: 0.000
- CN(/C=C\C1CC1)Cc1ccc([N+](=O)[O-])cc1: 0.106

**C12H14OS (±0.01 eV)**

- CSC/C=C/C(=O)Cc1ccccc1: 0.000
- CSC/C=C\C(=O)Cc1ccccc1: 0.069

**C13H20N2O2Si (±0.03 eV)**

- C[Si](C)(C)c1cnccc1NC(=O)[C@@H]1CCOC1: 0.000
- CN(/C=C/[Si](C)(C)C)Cc1ccc([N+](=O)[O-])cc1: 3.347

**C9H12N2O3S (±0.03 eV)**

- Cc1cccc(S(=O)(=O)NCC(N)=O)c1: 0.000
- CNS(=O)(=O)c1cccc(NC(C)=O)c1: 0.224
- CC(=O)CNS(=O)(=O)c1cccc(N)c1: 0.529
- NCCNS(=O)(=O)c1cccc(C=O)c1: 0.959
- NCc1cccc(S(=O)(=O)NCC=O)c1: 1.144